Calculated conformers (isolated molecules, atoms numbered as in the SMILES, hydrogens last, ±0.004 eV):

CC(C)(C)[C@@H]1CC[C@@H]2CCCO[C@@H]2N1:

| conformer | shape | relative energy (eV) |
| --- | --- | --- |
| 1 | C1-C2-C5-C6 -172° | 0.000 |
| 2 | C1-C2-C5-C6 -171° | 0.044 |
| 3 | C1-C2-C5-C6 -54° | 0.091 |
| 4 | C1-C2-C5-C6 -169° | 0.113 |
| 5 | C1-C2-C5-C6 56° | 0.181 |

CC(C)(C)[C@@H]1CC[C@@H]2CCCO[C@H]2N1:

| conformer | shape | relative energy (eV) |
| --- | --- | --- |
| 1 | C1-C2-C5-C6 175° | 0.000 |
| 2 | C1-C2-C5-C6 180° | 0.053 |
| 3 | C1-C2-C5-C6 -171° | 0.202 |
| 4 | C1-C2-C5-C6 54° | 0.306 |

CC(C)(C)[C@@H]1CC[C@@H]2CSCC[C@@H]2[C@@H]1NC(=O)c1nnns1:

| conformer | shape | relative energy (eV) |
| --- | --- | --- |
| 1 | C1-C2-C5-C6 -73°; C13-C14-N15-C16 102°; C14-N15-C16-O17 2°; N15-C16-C18-N19 -4° | 0.000 |
| 2 | C1-C2-C5-C6 -50°; C13-C14-N15-C16 105°; C14-N15-C16-O17 -3°; N15-C16-C18-N19 -1° | 0.053 |
| 3 | C1-C2-C5-C6 66°; C13-C14-N15-C16 122°; C14-N15-C16-O17 6°; N15-C16-C18-N19 0° | 0.179 |
| 4 | C1-C2-C5-C6 -163°; C13-C14-N15-C16 143°; C14-N15-C16-O17 -4°; N15-C16-C18-N19 -3°; C2 on C5 axial; C9 on C8 equatorial; C12 on C13 axial; N15 on C14 equatorial; C7 on C8 axial; C14 on C13 equatorial | 0.260 |

CC(C)(C)[C@@H]1CC[C@@H]2CSCC[C@@H]2[C@H]1NC(=O)c1nnns1:

| conformer | shape | relative energy (eV) |
| --- | --- | --- |
| 1 | C1-C2-C5-C6 175°; C13-C14-N15-C16 -80°; C14-N15-C16-O17 2°; N15-C16-C18-N19 0° | 0.000 |
| 2 | C1-C2-C5-C6 50°; C13-C14-N15-C16 64°; C14-N15-C16-O17 -2°; N15-C16-C18-N19 -1° | 0.124 |
| 3 | C1-C2-C5-C6 -46°; C13-C14-N15-C16 -111°; C14-N15-C16-O17 -1°; N15-C16-C18-N19 2° | 0.155 |
| 4 | C1-C2-C5-C6 74°; C13-C14-N15-C16 -109°; C14-N15-C16-O17 -1°; N15-C16-C18-N19 1° | 0.189 |

CC(C)(C)[C@@H]1CC[C@H]2CSCC[C@@H]2[C@@H]1NC(=O)c1nnns1:

| conformer | shape | relative energy (eV) |
| --- | --- | --- |
| 1 | C1-C2-C5-C6 170°; C13-C14-N15-C16 105°; C14-N15-C16-O17 -1°; N15-C16-C18-N19 -2°; C2 on C5 equatorial; C9 on C8 equatorial; C12 on C13 equatorial; N15 on C14 axial; C7 on C8 equatorial; C14 on C13 equatorial | 0.000 |
| 2 | C1-C2-C5-C6 48°; C13-C14-N15-C16 109°; C14-N15-C16-O17 176°; N15-C16-C18-N19 -4°; C2 on C5 equatorial; C9 on C8 equatorial; C12 on C13 equatorial; N15 on C14 axial; C7 on C8 equatorial; C14 on C13 equatorial | 0.258 |
| 3 | C1-C2-C5-C6 171°; C13-C14-N15-C16 104°; C14-N15-C16-O17 0°; N15-C16-C18-N19 1° | 0.270 |

CC(C)(C)[C@@H]1CC[C@@H]2NCCNC[C@H]2[C@@H]1[Si](C)(C)C:

| conformer | shape | relative energy (eV) |
| --- | --- | --- |
| 1 | C1-C2-C5-C6 179°; C14-C15-Si16-C17 -103° | 0.000 |
| 2 | C1-C2-C5-C6 51°; C14-C15-Si16-C17 147° | 0.072 |